Computed conformers of NC[C@H](CC(N)=O)C(F)(F)F (gas phase, atoms numbered as in the SMILES, hydrogens last, ±0.1 kcal/mol):

{"conformer": "1", "shape": "H12-N1-C2-C3 -179°; N1-C2-C3-C4 46°; C2-C3-C4-C5 58°; C3-C4-C5-N6 -96°; C4-C5-N6-H19 19°; hydrogen bond N6-H···N1 2.27 Å", "relative_energy_kcal_per_mol": 0.00}
{"conformer": "2", "shape": "H12-N1-C2-C3 75°; N1-C2-C3-C4 49°; C2-C3-C4-C5 65°; C3-C4-C5-N6 -156°; C4-C5-N6-H19 14°", "relative_energy_kcal_per_mol": 0.75}
{"conformer": "3", "shape": "H12-N1-C2-C3 86°; N1-C2-C3-C4 -51°; C2-C3-C4-C5 -52°; C3-C4-C5-N6 -111°; C4-C5-N6-H19 172°; hydrogen bond N1-H···O7 2.28 Å", "relative_energy_kcal_per_mol": 1.06}
{"conformer": "4", "shape": "H12-N1-C2-C3 -57°; N1-C2-C3-C4 -157°; C2-C3-C4-C5 74°; C3-C4-C5-N6 -164°; C4-C5-N6-H19 -173°", "relative_energy_kcal_per_mol": 1.96}
{"conformer": "5", "shape": "H12-N1-C2-C3 -67°; N1-C2-C3-C4 51°; C2-C3-C4-C5 65°; C3-C4-C5-N6 -154°; C4-C5-N6-H19 -171°", "relative_energy_kcal_per_mol": 2.46}